**Electron affinities of radicals, computed (isolated molecules, 298.15 K, from a machine-learned potential, ±1.8 kJ/mol)**

| radical | anion | electron affinity (kJ/mol) |
| --- | --- | --- |
| [O]N=C(O)CF | [O-]N=C(O)CF | 250.2 |
| [O]C(CF)=NO | [O-]C(CF)=NO | 223.8 |